**Isomers (calculated, isolated molecules, 298.15 K)**

C10H15O2P (±1 kJ/mol)

isomer: enthalpy above the lowest of these (kJ/mol)
COC(=O)/C=C/C=C\C=C\P(C)C: 9
COC(=O)/C=C/C=C\C=C/P(C)C: 10
COC(=O)/C=C/C=C/C=C/P(C)C: 0
COC(=O)/C=C/C=C/C=C\P(C)C: 3

C20H35N3O (±4 kJ/mol)

CCN1C[C@@H]2CCNC[C@@H]2C[C@@H]1CC(=O)[C@H]1CC[C@@H]2CCC[C@H]2N1: 0
CC(=O)N[C@@]12CCCC[C@H]1CC[C@@H](/C=C\[C@@H]1CC[C@@H](NN)C1)CC2: 37
CN[C@@H](Cc1ccco1)C[C@]12CCNCC[C@@H]1NC[C@@H](C(C)C)C2: 79
C(=N\[C@@H]1CCCCNC1)/[C@H]1CCC[C@@H]2OCC[C@@H]3CCN[C@]32CC1: 110
NC[C@@H]1CCCC[C@@]2(CCC[C@H]3C[C@H]4CC[C@@H]5CO[C@@]543)NNC[C@H]12: 229

C3H4N2O3S (±0.8 kJ/mol)

O=[N+]([O-])[C@@H]1S[C@@H]1/C=N/O: 6
O=[N+]([O-])[C@@H]1S[C@@H]1/C=N\O: 9
O=[N+]([O-])[C@@H]1S[C@H]1/C=N\O: 3
O=[N+]([O-])[C@@H]1S[C@H]1/C=N/O: 0

C9H14O2 (±0.9 kJ/mol)

C=C[C@@H]1CC[C@H](COC)C1=O: 3
C=C[C@@H]1CC[C@@H](COC)C1=O: 0